## Isomers (computed, gas phase, 298.15 K, from a machine-learned potential, ±0.3 kcal/mol)

### C6H10ClNO

isomer,ΔH relative to the lowest isomer listed (kcal/mol)
CC(=O)N[C@@H]1CC[C@H]1Cl,0.0
C=CCCC(=O)NCCl,3.0
NCCC(=O)/C=C/CCl,13.1

### C9H10BNO3

isomer,ΔH relative to the lowest isomer listed (kcal/mol)
O=C1N[C@@H](c2ccccc2)[C@@H]1B(O)O,0.0
O=C1N[C@@H](c2ccccc2)[C@H]1B(O)O,0.6